Calculated positions (Å), a relaxed molecule. Atoms in the order of the SMILES, hydrogens last

atom x y z
C1 -0.235 2.551 -0.763
C2 -0.088 1.056 -0.737
O3 -0.238 0.365 -1.718
C4 0.262 0.447 0.613
C5 0.656 -0.998 0.477
O6 1.796 -1.380 0.601
C7 -0.414 -2.033 0.167
O8 0.121 -3.217 -0.205
Br9 -1.417 -2.165 1.906
H10 0.738 3.010 -0.584
H11 -0.615 2.867 -1.729
H12 -0.901 2.881 0.034
H13 1.084 0.997 1.070
H14 -0.610 0.545 1.262
H15 -1.167 -1.698 -0.535
H16 1.028 -3.226 0.138

Bonds of each atom but hydrogen, with their lengths:
C1: C2 1.502, H10 1.091, H11 1.085, H12 1.090
C2: C1 1.502, O3 1.209, C4 1.522
O3: C2 1.209
C4: C2 1.522, C5 1.504, H13 1.090, H14 1.091
C5: C4 1.504, O6 1.209, C7 1.521
O6: C5 1.209
C7: C5 1.521, O8 1.351, Br9 2.012, H15 1.083
O8: C7 1.351, H16 0.970
Br9: C7 2.012

Double bonds: C2=O3, C5=O6

SMILES: CC(=O)CC(=O)[C@@H](O)Br